Calculated reaction enthalpies from bond strengths (isolated molecules, 298.15 K, bond dissociation enthalpies in kcal/mol, from a machine-learned potential, ±0.6 kcal/mol)

Nc1ccc(C2C=CC3=CC=CC32)cc1 + Cl -> Nc1ccc(C2C=CC3=CC=CC32Cl)cc1 + [H][H]; broken C-H in Nc1ccc(C2C=CC3=CC=CC32)cc1 73.8, Cl-H in Cl 103.0; formed C-Cl in Nc1ccc(C2C=CC3=CC=CC32Cl)cc1 56.8, H-H in [H][H] 104.1; ΔH 176.8 - 160.9 = 15.9 kcal/mol

Brc1ccc2nc(C3CC3)[nH]c2c1 + [H][H] -> C1CC1 + Brc1ccc2nc[nH]c2c1; broken C-C in Brc1ccc2nc(C3CC3)[nH]c2c1 120.3, H-H in [H][H] 104.1; formed C-H in C1CC1 108.7, C-H in Brc1ccc2nc[nH]c2c1 116.0; ΔH 224.4 - 224.7 = -0.3 kcal/mol